Computed conformers of CC(C)[C@@H]1CO[C@H](CSC2CCCCCC2)C1 (isolated molecules, atoms numbered as in the SMILES, hydrogens last, ±0.1 kcal/mol)

| conformer | shape | ΔE (kcal/mol) |
| --- | --- | --- |
| 1 | C1-C2-C4-C5 -60°; O6-C7-C8-S9 72°; C7-C8-S9-C10 -71°; C8-S9-C10-C11 -55° | 0.00 |
| 2 | C1-C2-C4-C5 -59°; O6-C7-C8-S9 -69°; C7-C8-S9-C10 77°; C8-S9-C10-C11 -165° | 0.15 |
| 3 | C1-C2-C4-C5 51°; O6-C7-C8-S9 71°; C7-C8-S9-C10 -69°; C8-S9-C10-C11 -55° | 0.70 |
| 4 | C1-C2-C4-C5 -60°; O6-C7-C8-S9 177°; C7-C8-S9-C10 172°; C8-S9-C10-C11 64° | 1.09 |
| 5 | C1-C2-C4-C5 68°; O6-C7-C8-S9 76°; C7-C8-S9-C10 -65°; C8-S9-C10-C11 169° | 1.35 |